**Bond dissociation enthalpies, computed (gas phase, 298.15 K, machine-learned potential, ±0.02 eV)**

**NC(O)C=CC(=O)C=O**

bond: radicals formed | bond dissociation enthalpy (eV)
- C-H: NC(O)C=[C]C(=O)C=O + hydrogen atom ([H]) | 4.721
- C-H: NC(O)[C]=CC(=O)C=O + hydrogen atom ([H]) | 4.700
- O-H: NC([O])C=CC(=O)C=O + hydrogen atom ([H]) | 4.624
- N-H: [NH]C(O)C=CC(=O)C=O + hydrogen atom ([H]) | 4.435
- C-C: N[CH]O + [CH]=CC(=O)C=O | 4.231
- C-C: [CH]=CC(N)O + O=[C]C=O | 4.171
- C-H: NC(O)C=CC(=O)[C]=O + hydrogen atom ([H]) | 3.813
- C-C: NC(O)C=C[C]=O + formyl radical ([CH]=O) | 3.157
- C-O: N[CH]C=CC(=O)C=O + hydroxyl radical ([OH]) | 3.016
- C-H: N[C](O)C=CC(=O)C=O + hydrogen atom ([H]) | 2.866
- C-N: amino radical ([NH2]) + O=CC(=O)C=C[CH]O | 2.517

**C=CCC#CCCF**

- C-C: [C]#CCC=C + [CH2]CF | 5.430
- C-F: [CH2]CC#CCC=C + fluorine atom ([F]) | 4.928
- C-H: [CH]=CCC#CCCF + hydrogen atom ([H]) | 4.861
- C-C: allyl radical ([CH2]C=C) + [C]#CCCF | 4.770
- C-H: C=[C]CC#CCCF + hydrogen atom ([H]) | 4.734
- C-H: C=CCC#CC[CH]F + hydrogen atom ([H]) | 4.359
- C-H: C=CCC#C[CH]CF + hydrogen atom ([H]) | 3.906
- C-C: vinyl radical ([CH]=C) + [CH2]C#CCCF | 3.867
- C-C: [CH2]C#CCC=C + [CH2]F | 3.494
- C-H: C=C[CH]C#CCCF + hydrogen atom ([H]) | 3.415

**Fc1ccncc1Br**

- C-F: fluorine atom ([F]) + Brc1[c]ccnc1 | 5.436
- C-H: Fc1[c]cncc1Br + hydrogen atom ([H]) | 5.005
- C-H: Fc1ccn[c]c1Br + hydrogen atom ([H]) | 4.713
- C-H: Fc1c[c]ncc1Br + hydrogen atom ([H]) | 4.705
- C-Br: Fc1[c]cncc1 + bromine atom ([Br]) | 3.555

**O=CCC(C=O)CCO**

- O-H: [O]CCC(C=O)CC=O + hydrogen atom ([H]) | 4.611
- C-H: O=CCC([CH]CO)C=O + hydrogen atom ([H]) | 4.268
- C-H: O=CCC(C=O)C[CH]O + hydrogen atom ([H]) | 4.095
- C-O: [CH2]CC(C=O)CC=O + hydroxyl radical ([OH]) | 4.089
- C-H: O=C[CH]C(C=O)CCO + hydrogen atom ([H]) | 3.950
- C-H: O=[C]C(CC=O)CCO + hydrogen atom ([H]) | 3.914
- C-H: O=[C]CC(C=O)CCO + hydrogen atom ([H]) | 3.856
- C-H: O=CC[C](C=O)CCO + hydrogen atom ([H]) | 3.759
- C-C: [CH2]C(C=O)CC=O + [CH2]O | 3.755
- C-C: formyl radical ([CH]=O) + [CH2]C(C=O)CCO | 3.632
- C-C: O=C[CH]CC=O + [CH2]CO | 3.504
- C-C: O=CC[CH]CCO + formyl radical ([CH]=O) | 3.497
- C-C: [CH2]C=O + O=C[CH]CCO | 3.138